## Bond lengths and angles of COC(=O)c1ccc(C(C)(C)C)s1, computed (isolated molecules, atoms numbered as in the SMILES, hydrogens last)

bond: length (Å)
C1-O2: 1.431
O2-C3: 1.344
C3=O4: 1.206
C3-C5: 1.466
C5:C6: 1.369
C6:C7: 1.415
C7:C8: 1.373
C8-C9: 1.511
C9-C10: 1.527
C9-C11: 1.532
C9-C12: 1.532
C8:S13: 1.723
S13:C5: 1.718
C1-H14: 1.084
C1-H15: 1.087
C1-H16: 1.086
C6-H17: 1.079
C7-H18: 1.079
C10-H19: 1.090
C10-H20: 1.090
C10-H21: 1.090
C11-H22: 1.090
C11-H23: 1.090
C11-H24: 1.091
C12-H25: 1.090
C12-H26: 1.090
C12-H27: 1.091

angle: value (degrees)
C1-O2-C3: 114.2
O2-C3-O4: 123.8
O2-C3-C5: 111.9
O4-C3-C5: 124.4
C3-C5-C6: 125.3
C3-C5-S13: 123.2
C6-C5-S13: 111.5
C5-C6-C7: 112.4
C6-C7-C8: 113.2
C7-C8-C9: 128.8
C7-C8-S13: 110.7
C9-C8-S13: 120.5
C8-C9-C10: 109.9
C8-C9-C11: 109.8